Computed geometry (isolated molecules, Å, at the energy minimum)

15
C5H3N3O4
C 0.32 -0.75 2.34
C -0.06 -0.36 -1.79
O -0.06 -1.34 -2.49
C 0.35 -1.66 0.27
C 0.06 -0.43 -0.30
O -1.61 2.21 0.01
N -0.43 1.98 0.18
O -0.15 0.89 -2.24
N 0.04 0.48 1.91
C -0.09 0.61 0.60
O 0.50 2.76 0.07
H 0.42 -0.87 3.41
N 0.48 -1.84 1.59
H -0.24 0.84 -3.20
H 0.48 -2.53 -0.37
SMILES: O=C(O)c1cncnc1[N+](=O)[O-]

12
C4H3N3O2
N 0.59 -1.02 -0.02
N -0.39 -1.90 -0.23
H 2.48 -0.35 0.30
N -2.00 -0.13 -0.28
H -2.40 -2.15 -0.52
C 0.29 0.26 0.06
O 1.27 2.39 0.40
C -1.62 -1.42 -0.35
O 2.62 0.61 0.41
C 1.43 1.20 0.31
C -1.02 0.73 -0.07
H -1.25 1.78 -0.01
SMILES: O=C(O)c1cncnn1